Bond lengths and angles of CC(=O)NCCc1cccc(C2CC2)c1, computed (isolated molecules, atoms numbered as in the SMILES, hydrogens last)

bond     length (Å)
C1-C2    1.509
C2=O3    1.220
C2-N4    1.359
N4-C5    1.449
C5-C6    1.533
C6-C7    1.502
C7:C8    1.396
C8:C9    1.389
C9:C10   1.391
C10:C11  1.394
C11-C12  1.483
C12-C13  1.510
C13-C14  1.497
C11:C15  1.397
C15:C7   1.393
C14-C12  1.508

angle        value (degrees)
C1-C2-O3     122.0
C1-C2-N4     115.8
O3-C2-N4     122.2
C2-N4-C5     120.8
N4-C5-C6     112.9
C5-C6-C7     111.9
C6-C7-C8     121.0
C6-C7-C15    120.1
C8-C7-C15    118.8
C7-C8-C9     120.2
C8-C9-C10    120.3
C9-C10-C11   120.6
C10-C11-C12  119.8
C10-C11-C15  118.3